Calculated positions (Å) and forces (meV/Å, ±9), distorted molecules. Atoms in the order of the SMILES, hydrogens last

**C=C[C@@H](S/C=C\N)c1ccc(OC)cc1**

Energy above the relaxed shape: 10784 meV

atom x y z Fx Fy Fz
C1 -2.780 2.332 -0.162 -740 -2732 -1372
C2 -2.246 1.107 -0.246 1770 -1498 -1811
C3 -0.972 0.608 0.560 -1349 -354 -859
S4 -1.540 -0.947 1.637 821 1868 -813
C5 -2.545 -0.026 2.754 -12940 -17409 -25339
C6 -2.280 0.526 3.641 8565 19122 26366
N7 -0.903 0.929 3.943 -3707 3051 4376
C8 0.137 0.015 -0.423 1712 5767 6634
C9 -0.007 -1.051 -1.090 2602 -3230 -6566
C10 1.283 -1.330 -2.023 -14291 -8252 -724
C11 2.280 -0.743 -1.681 11226 -3303 -6899
O12 3.559 -1.135 -2.515 -2615 3790 2230
C13 3.404 -2.103 -3.461 645 -3414 5072
C14 2.577 0.169 -0.855 3264 6452 4409
C15 1.543 0.586 -0.170 -5229 -941 -245
H16 -3.622 2.630 -0.758 20 144 -229
H17 -2.599 2.763 0.725 743 2447 2721
H18 -2.494 0.440 -1.147 290 880 1484
H19 -0.635 1.454 1.251 -159 -1404 -880
H20 -3.803 -0.192 2.537 3652 472 391
H21 -2.990 1.176 4.291 975 -1588 -1026
H22 -0.722 1.279 4.999 -136 -1891 -3772
H23 -0.388 0.341 3.409 3220 -2041 -817
H24 -0.923 -1.462 -1.459 -414 -494 435
H25 0.949 -2.347 -2.649 1980 3171 1227
H26 4.426 -2.298 -3.524 1525 -1102 -1778
H27 2.972 -2.967 -2.855 614 39 -867
H28 2.786 -2.131 -4.256 -1748 1452 -3115
H29 3.519 0.768 -0.832 -705 -1215 -56
H30 1.504 1.411 0.418 409 2219 1826

**CC[C@@H]1CC[C@@H]1c1ccc(C(F)(F)F)cc1**

Energy above the relaxed shape: 2461 meV

atom x y z Fx Fy Fz
C1 -0.930 -2.954 -2.057 -2947 5662 -1041
C2 -0.487 -1.635 -1.260 1451 -1968 -2037
C3 -1.073 -0.387 -1.758 -1048 800 -1091
C4 -0.441 0.150 -3.035 -2415 -2062 -4606
C5 0.449 1.053 -2.355 1289 1332 3136
C6 -0.567 0.938 -1.153 4986 -4144 775
C7 -0.107 0.930 0.238 3083 -555 2473
C8 1.255 1.170 0.623 -385 1193 -164
C9 1.705 1.220 1.986 -4965 -2103 -2356
C10 0.794 0.760 2.908 -1378 216 2585
C11 1.203 0.852 4.454 1621 -5328 -4933
F12 0.979 1.946 4.940 -969 5499 2479
F13 0.604 -0.076 5.175 -682 -750 500
F14 2.548 0.576 4.558 -453 364 19
C15 -0.590 0.441 2.582 2476 309 3255
C16 -0.947 0.532 1.300 -296 456 -1918
H17 -0.452 -3.751 -1.686 1361 -3048 1226
H18 -2.069 -2.938 -1.971 1493 -727 -51
H19 -0.713 -2.764 -3.120 57 -443 348
H20 0.608 -1.580 -1.320 -79 5 197
H21 -0.747 -1.757 -0.270 -426 -412 2319
H22 -2.156 -0.504 -1.814 -99 183 112
H23 -1.238 0.647 -3.716 1291 -483 1211
H24 0.029 -0.608 -3.695 -188 285 258
H25 0.635 2.073 -2.703 172 -389 -137
H26 1.371 0.534 -1.997 -431 607 -681
H27 -1.213 1.630 -1.207 -5135 4985 -886
H28 1.961 1.536 -0.130 -281 -324 113
H29 2.620 1.458 2.297 3590 1009 713
H30 -1.306 0.193 3.418 939 164 -1224
H31 -1.946 0.325 1.089 -1631 -335 -590

**CC(C)(C)c1ccc(P(=O)(O)O)cc1**

Energy above the relaxed shape: 6043 meV

atom x y z Fx Fy Fz
C1 1.140 -2.813 -0.453 3630 1406 -3225
C2 1.655 -1.339 -0.541 -894 -3264 -5139
C3 2.729 -0.980 0.294 5464 -931 -469
C4 1.964 -0.981 -2.009 -5794 2324 853
C5 0.638 -0.466 -0.297 -9326 5987 4027
C6 -0.792 -0.770 0.195 2489 -5772 -595
C7 -1.855 -0.021 0.574 4665 3720 -1817
C8 -1.670 1.447 0.544 -898 -4135 53
P9 -2.808 2.573 1.112 -5184 -13974 409
O10 -2.529 3.847 0.937 3103 14239 -1384
O11 -3.114 1.961 2.529 -3142 3732 1899
O12 -4.182 2.101 0.325 905 -633 2738
C13 -0.496 1.832 0.140 6946 1080 -1258
C14 0.716 0.904 -0.173 -2331 1333 -526
H15 1.996 -3.375 -0.815 375 -502 554
H16 0.401 -3.151 -1.131 -1282 504 -429
H17 0.952 -2.977 0.510 -928 -1347 3762
H18 3.677 -1.539 0.129 -608 -463 -334
H19 3.162 -0.010 0.199 -651 1119 23
H20 2.501 -1.223 1.241 -767 -217 3720
H21 1.155 -1.299 -2.760 365 1072 1420
H22 2.217 0.064 -2.075 -212 283 -304
H23 2.662 -1.484 -2.380 6620 -4284 -2517
H24 -0.833 -1.991 0.315 -768 3221 -185
H25 -2.648 -0.402 1.000 -3982 -2104 1805
H26 -3.830 2.728 2.886 2612 -3235 -787
H27 -4.198 2.558 -0.473 -313 1186 -2240
H28 -0.190 2.916 0.165 -551 -1194 -178
H29 1.626 1.368 -0.476 456 850 128

**N#Cc1ccc(C[SiH3])cc1**

Energy above the relaxed shape: 3939 meV

atom x y z Fx Fy Fz
N1 2.259 -3.118 3.193 -347 1894 -1045
C2 1.881 -2.195 2.564 -1496 -298 -574
C3 1.116 -1.229 1.646 4481 -1300 -2221
C4 1.809 -0.878 0.294 -534 -4491 7951
C5 1.297 -0.036 -0.448 -5108 7006 -4739
C6 -0.062 0.535 -0.047 1326 3153 -6302
C7 -0.660 1.673 -1.194 -1829 -2849 6370
Si8 -1.775 0.882 -2.256 701 -5561 -259
C9 -0.820 0.215 0.958 7055 -5116 2572
C10 -0.057 -0.709 1.920 -3057 1242 -223
H11 2.673 -1.357 0.176 3490 -1654 -787
H12 1.766 0.430 -1.380 -761 -1040 1371
H13 0.106 2.182 -1.502 4370 2649 -2241
H14 -1.267 2.388 -0.633 82 46 376
H15 -0.954 -0.173 -3.043 -609 667 349
H16 -2.388 1.650 -3.138 -1892 2543 -2593
H17 -2.792 0.042 -1.530 265 525 4
H18 -1.655 0.581 1.249 -5443 2371 1473
H19 -0.468 -1.026 2.852 -696 211 518

**CC(=O)[C@@H](Cl)Cc1ccc(Cl)cc1**

Energy above the relaxed shape: 2028 meV

atom x y z Fx Fy Fz
C1 -0.448 -0.190 -2.445 2262 3424 -2394
C2 0.831 -0.658 -2.013 4456 -372 3648
O3 1.301 -1.792 -1.994 -1410 851 -954
C4 1.840 0.355 -1.158 -454 -1855 -3918
Cl5 1.396 1.983 -1.513 -143 1555 142
C6 1.824 -0.033 0.232 -1938 3069 3109
C7 0.394 0.070 0.903 4238 -4853 -2214
C8 -0.316 -1.127 1.016 -1950 -544 -484
C9 -1.636 -1.100 1.533 4440 1275 -1055
C10 -2.074 0.067 2.020 -1913 2085 1100
Cl11 -3.691 0.160 2.753 628 -72 -372
C12 -1.336 1.222 1.956 1441 2360 230
C13 0.001 1.203 1.405 -6025 -297 2162
H14 -0.989 0.369 -1.766 -868 909 1805
H15 -0.920 -0.994 -2.770 -2632 -3272 -1748
H16 -0.235 0.577 -3.279 -451 -1275 875
H17 2.843 0.186 -1.593 -557 76 155
H18 2.211 -0.961 0.391 876 -2780 -12
H19 2.501 0.635 0.798 -297 -77 -224
H20 -0.014 -2.090 0.564 277 880 327
H21 -2.176 -1.928 1.483 -2411 -3399 139
H22 -1.731 2.205 2.329 284 -1331 -282
H23 0.600 1.988 1.374 2146 3646 -36

**COc1ccc(CC(=O)/C=C(/O)P(C)C)cc1**

Energy above the relaxed shape: 2607 meV

atom x y z Fx Fy Fz
C1 1.199 5.628 0.222 2808 -4941 1741
O2 0.123 4.840 0.583 -1578 -1531 530
C3 0.336 3.528 0.876 1997 -130 1383
C4 -0.752 2.796 1.375 3283 -4349 -781
C5 -0.575 1.370 1.612 -460 1008 1743
C6 0.712 0.750 1.699 -3108 -1318 -976
C7 0.923 -0.762 1.948 -3033 3657 3531
C8 0.118 -1.545 1.051 2633 984 -2105
O9 -0.864 -2.056 1.441 -3636 -2135 688
C10 0.613 -1.558 -0.335 794 540 964
C11 -0.088 -2.024 -1.326 -2004 -1841 -3766
O12 0.452 -1.992 -2.652 514 851 2884
P13 -1.842 -2.748 -1.148 764 1213 -1502
C14 -2.087 -3.252 -2.951 -12 335 1001
C15 -1.499 -4.380 -0.562 3450 -2039 761
C16 1.692 1.517 1.289 6383 4472 -1369
C17 1.652 2.941 0.961 -2303 -470 -682
H18 0.772 6.463 0.051 -2385 6128 -1317
H19 1.900 5.715 1.078 19 -76 -731
H20 1.612 5.223 -0.682 857 -13 -339
H21 -1.692 3.153 1.371 -2926 1403 95
H22 -1.410 0.762 2.037 411 768 -756
H23 0.505 -0.833 2.996 563 -700 -991
H24 1.916 -0.926 1.964 3326 -808 -196
H25 1.546 -1.109 -0.605 583 243 306
H26 -0.141 -2.377 -3.270 -852 -450 -394
H27 -3.045 -3.759 -2.909 -40 -261 -404
H28 -2.170 -2.402 -3.589 -494 863 -340
H29 -1.314 -3.852 -3.412 106 -708 290
H30 -1.166 -4.367 0.503 -449 128 -714
H31 -0.658 -4.995 -1.113 -1480 1418 719
H32 -2.360 -4.980 -0.632 -1263 -644 -15
H33 2.800 1.240 1.246 -1697 -513 232
H34 2.530 3.546 0.624 -773 -1082 509